Bonds broken and formed, computed (gas phase, 298.15 K, bond dissociation enthalpies in kJ/mol, ±2 kJ/mol):

CSc1ccncc1C(C)=O + OO (hydrogen peroxide) -> CSc1ccncc1O + CC(=O)O (acetic acid)
Broken: C-C in CSc1ccncc1C(C)=O 383, O-O in OO (hydrogen peroxide) 210
Formed: C-O in CSc1ccncc1O 467, C-O in CC(=O)O (acetic acid) 457
ΔH = 593 - 924 = -331 kJ/mol